Bonds broken and formed (computed, gas phase, 298.15 K, bond dissociation enthalpies in kJ/mol, ±2 kJ/mol):

CC(=O)CC(O)CCN + Cl → CC(=O)CC(O)CCCl + N; broken C-N in CC(=O)CC(O)CCN 361, Cl-H in Cl 431; formed C-Cl in CC(=O)CC(O)CCCl 355, N-H in N 449; ΔH 792 - 804 = -12 kJ/mol

NCCC=Cc1cccc(C2CC2)c1 + CCl → CC=CCCN + Clc1cccc(C2CC2)c1; broken C-C in NCCC=Cc1cccc(C2CC2)c1 485, C-Cl in CCl 350; formed C-C in CC=CCCN 425, C-Cl in Clc1cccc(C2CC2)c1 406; ΔH 835 - 831 = 4 kJ/mol

C#CCC=CCOC(C)=O + S → C#CCC=CS + COC(C)=O; broken C-C in C#CCC=CCOC(C)=O 423, S-H in S 380; formed C-S in C#CCC=CS 365, C-H in COC(C)=O 416; ΔH 803 - 781 = 22 kJ/mol